Calculated positions (bohr), relaxed molecules. Atoms in no particular order

21
C6H11ClO3
O -2.782 -0.727 -2.635
H 0.282 -2.725 -4.035
H 2.645 -2.620 -0.053
H 0.297 4.235 -3.693
C -0.357 -0.782 -3.753
H -3.790 -2.357 5.595
O 0.852 -0.041 2.282
H -2.823 -2.044 -1.383
H -3.256 0.877 4.829
C -2.367 -0.949 5.165
H -1.072 -0.729 6.745
H 4.307 0.188 0.766
H -0.554 0.088 -5.611
Cl 3.313 5.288 -0.625
H -0.750 3.507 -0.601
C 1.662 0.667 -2.277
H 3.346 0.673 -3.480
C -0.936 -1.728 2.852
O -1.343 -3.620 1.634
C 2.498 -0.583 0.181
C 0.828 3.384 -1.902

Bonds of each atom but hydrogen, with their lengths:
O1: C5 2.671, H8 1.818
C5: O1 2.671, H2 2.065, H13 2.061, C16 2.890
O7: C18 2.523, C20 2.723
C10: H6 2.048, H9 2.059, H11 2.055, C18 2.829
Cl14: C21 3.381
C16: C5 2.890, H17 2.070, C20 2.882, C21 2.867
C18: O7 2.523, C10 2.829, O19 2.287
O19: C18 2.287
C20: H3 2.056, O7 2.723, H12 2.052, C16 2.882
C21: H4 2.053, Cl14 3.381, H15 2.049, C16 2.867

Double bond: C18=O19

SMILES: CC(=O)OC[C@@H](CO)CCl

Atoms in the order of the SMILES: C10, C18, O19, O7, C20, C16, C5, O1, C21, Cl14

---

12
C4H5BrOS
C -2.251 2.488 2.938
H -2.712 3.508 4.663
H -2.191 3.768 1.328
H 3.804 -2.607 -4.409
O 0.577 -0.843 5.334
C 1.810 -2.404 -3.988
C 1.400 -1.195 -1.571
C 1.025 -0.208 0.457
Br 0.385 -0.390 -6.726
S 0.841 1.164 3.427
H -3.572 0.948 2.625
H 0.880 -4.229 -4.078

Bonds of each atom but hydrogen, with their lengths:
C1: H2 2.056, H3 2.058, S10 3.399, H11 2.053
O5: S10 2.781
C6: H4 2.048, C7 2.733, Br9 3.686, H12 2.050
C7: C6 2.733, C8 2.286
C8: C7 2.286, S10 3.277
Br9: C6 3.686
S10: C1 3.399, O5 2.781, C8 3.277

Double bond: O5=S10
Triple bond: C7#C8

SMILES: C[S@@](=O)C#CCBr

Atoms in the order of the SMILES: C1, S10, O5, C8, C7, C6, Br9